## Calculated conformers (gas phase, atoms numbered as in the SMILES, hydrogens last, machine-learned potential, ±0.4 kJ/mol)

### CC(=O)O[C@H](O)[C@@H](O)CCC(=O)O

conformer	shape	energy above the lowest (kJ/mol)
1	C1-C2-O4-C5 -170°; C2-O4-C5-O6 -75°; O4-C5-O6-H18 73°; O4-C5-C7-O8 177°; C5-C7-O8-H20 -48°; hydrogen bond O6-H···O3 2.28 Å	0.00
2	C1-C2-O4-C5 -177°; C2-O4-C5-O6 -68°; O4-C5-O6-H18 73°; O4-C5-C7-O8 -59°; C5-C7-O8-H20 89°; hydrogen bond O6-H···O3 2.19 Å; hydrogen bond O8-H···O12 1.89 Å	1.01
3	C1-C2-O4-C5 -178°; C2-O4-C5-O6 -66°; O4-C5-O6-H18 73°; O4-C5-C7-O8 180°; C5-C7-O8-H20 -52°; hydrogen bond O6-H···O3 2.18 Å	4.73
4	C1-C2-O4-C5 -175°; C2-O4-C5-O6 -67°; O4-C5-O6-H18 70°; O4-C5-C7-O8 -68°; C5-C7-O8-H20 167°; hydrogen bond O6-H···O3 2.14 Å; hydrogen bond O8-H···O12 1.99 Å	6.47
5	C1-C2-O4-C5 177°; C2-O4-C5-O6 -158°; O4-C5-O6-H18 -80°; O4-C5-C7-O8 72°; C5-C7-O8-H20 147°; hydrogen bond O6-H···O8 2.04 Å; hydrogen bond O8-H···O12 1.82 Å	7.70

### CC(=O)O[C@H](O)[C@@H](O)CCCl

conformer	shape	energy above the lowest (kJ/mol)
1	C1-C2-O4-C5 -177°; C2-O4-C5-O6 -66°; O4-C5-O6-H16 73°; O4-C5-C7-O8 178°; C5-C7-O8-H18 -53°; hydrogen bond O6-H···O3 2.16 Å	0.00
2	C1-C2-O4-C5 -174°; C2-O4-C5-O6 68°; O4-C5-O6-H16 -103°; O4-C5-C7-O8 97°; C5-C7-O8-H18 -68°; hydrogen bond O6-H···O8 2.00 Å; hydrogen bond O8-H···O3 1.85 Å	3.28
3	C1-C2-O4-C5 -178°; C2-O4-C5-O6 -66°; O4-C5-O6-H16 73°; O4-C5-C7-O8 -60°; C5-C7-O8-H18 57°; hydrogen bond O6-H···O3 2.17 Å	5.67
4	C1-C2-O4-C5 -178°; C2-O4-C5-O6 -66°; O4-C5-O6-H16 73°; O4-C5-C7-O8 179°; C5-C7-O8-H18 -50°; hydrogen bond O6-H···O3 2.17 Å	9.62
5	C1-C2-O4-C5 -177°; C2-O4-C5-O6 -67°; O4-C5-O6-H16 70°; O4-C5-C7-O8 -65°; C5-C7-O8-H18 -80°; hydrogen bond O6-H···O3 2.15 Å	10.16

### CC(=O)OC[C@H](O)[C@@H](O)B(O)O

conformer	shape	energy above the lowest (kJ/mol)
1	C1-C2-O4-C5 -178°; C2-O4-C5-C6 -86°; O4-C5-C6-O7 -60°; C5-C6-O7-H19 50°; C5-C6-C8-O9 -63°; hydrogen bond O11-H···O9 2.17 Å; hydrogen bond O12-H···O7 2.02 Å	0.00
2	C1-C2-O4-C5 179°; C2-O4-C5-C6 178°; O4-C5-C6-O7 -177°; C5-C6-O7-H19 62°; C5-C6-C8-O9 61°; hydrogen bond O9-H···O7 2.20 Å; hydrogen bond O11-H···O9 2.22 Å	3.16
3	C1-C2-O4-C5 -178°; C2-O4-C5-C6 -86°; O4-C5-C6-O7 -60°; C5-C6-O7-H19 49°; C5-C6-C8-O9 -63°; hydrogen bond O12-H···O7 1.94 Å	10.08